Calculated geometry of C#Cc1cnccc1S, C7H5NS (isolated molecules, Å, at the energy minimum):

Rotational constants (GHz): 1.975, 1.397, 0.818

14
C7H5NS
H -1.56 0.88 -2.23
H 0.95 0.37 4.01
N 0.83 -1.41 -1.58
C -0.84 0.32 -1.64
C 0.76 0.22 2.98
S -1.63 1.86 0.44
C 0.29 -0.16 0.41
H -1.11 1.74 1.67
C -0.08 -0.67 -2.23
H -0.21 -0.89 -3.29
C -0.66 0.60 -0.29
C 0.55 0.04 1.80
H 1.73 -1.74 0.23
C 0.99 -1.15 -0.29